Computed bond lengths and angles (isolated molecules, atoms numbered as in the SMILES, hydrogens last):

C=C[C@H](S)N/C=C\C1CC1:

bond: length (Å)
C1=C2: 1.330
C2-C3: 1.500
C3-S4: 1.846
C3-N5: 1.440
N5-C6: 1.392
C6=C7: 1.340
C7-C8: 1.484
C8-C9: 1.513
C9-C10: 1.503
C10-C8: 1.501

angle: value (degrees)
C1-C2-C3: 126.7
C2-C3-S4: 110.4
C2-C3-N5: 109.6
S4-C3-N5: 114.0
C3-N5-C6: 117.3
N5-C6-C7: 125.1
C6-C7-C8: 123.4
C7-C8-C9: 119.9
C7-C8-C10: 119.5
C9-C8-C10: 59.8
C8-C9-C10: 59.7
C9-C10-C8: 60.5

OCc1cncc(Cl)c1:

bond: length (Å)
O1-C2: 1.418
C2-C3: 1.504
C3:C4: 1.390
C4:N5: 1.337
N5:C6: 1.329
C6:C7: 1.393
C7-Cl8: 1.727
C7:C9: 1.382
C9:C3: 1.393

angle: value (degrees)
O1-C2-C3: 112.6
C2-C3-C4: 121.5
C2-C3-C9: 120.5
C4-C3-C9: 118.0
C3-C4-N5: 124.1
C4-N5-C6: 117.6
N5-C6-C7: 122.4
C6-C7-Cl8: 119.5
C6-C7-C9: 119.9
Cl8-C7-C9: 120.6
C7-C9-C3: 118.0

FC(F)(F)[C@H]1C[C@H]1C1CC1:

bond: length (Å)
F1-C2: 1.343
C2-F3: 1.342
C2-F4: 1.336
C2-C5: 1.491
C5-C6: 1.502
C6-C7: 1.501
C7-C8: 1.494
C8-C9: 1.500
C9-C10: 1.500
C7-C5: 1.506
C10-C8: 1.505

angle: value (degrees)
F1-C2-F3: 106.5
F1-C2-F4: 106.9
F1-C2-C5: 111.6
F3-C2-F4: 106.9
F3-C2-C5: 110.7
F4-C2-C5: 113.8
C2-C5-C6: 120.5
C2-C5-C7: 121.8
C6-C5-C7: 59.9
C5-C6-C7: 60.2
C6-C7-C8: 123.4
C6-C7-C5: 59.9
C8-C7-C5: 123.1
C7-C8-C9: 122.9

C[C@H](c1nccs1)[C@H]1CC[C@H]2CCCC[C@H]2C1:

bond: length (Å)
C1-C2: 1.529
C2-C3: 1.502
C3:N4: 1.303
N4:C5: 1.373
C5:C6: 1.362
C6:S7: 1.712
C2-C8: 1.538
C8-C9: 1.527
C9-C10: 1.522
C10-C11: 1.526
C11-C12: 1.526
C12-C13: 1.540
C13-C14: 1.536
C14-C15: 1.523
C15-C16: 1.543
C16-C17: 1.532
S7:C3: 1.729
C17-C8: 1.525
C16-C11: 1.539

angle: value (degrees)
C1-C2-C3: 108.9
C1-C2-C8: 113.3
C3-C2-C8: 109.9
C2-C3-N4: 123.7
C2-C3-S7: 122.1
N4-C3-S7: 114.2
C3-N4-C5: 110.8
N4-C5-C6: 115.8
C5-C6-S7: 109.4
C6-S7-C3: 89.8
C2-C8-C9: 111.3
C2-C8-C17: 111.9
C9-C8-C17: 108.6
C8-C9-C10: 110.8

C[C@H](c1nccs1)[C@H]1CC[C@H]2CCCC[C@@H]2C1:

bond: length (Å)
C1-C2: 1.530
C2-C3: 1.502
C3:N4: 1.303
N4:C5: 1.373
C5:C6: 1.362
C6:S7: 1.712
C2-C8: 1.534
C8-C9: 1.524
C9-C10: 1.532
C10-C11: 1.537
C11-C12: 1.526
C12-C13: 1.523
C13-C14: 1.524
C14-C15: 1.523
C15-C16: 1.527
C16-C17: 1.538
S7:C3: 1.729
C17-C8: 1.535
C16-C11: 1.528

angle: value (degrees)
C1-C2-C3: 109.0
C1-C2-C8: 112.5
C3-C2-C8: 110.4
C2-C3-N4: 123.8
C2-C3-S7: 122.0
N4-C3-S7: 114.2
C3-N4-C5: 110.8
N4-C5-C6: 115.8
C5-C6-S7: 109.4
C6-S7-C3: 89.8
C2-C8-C9: 112.5
C2-C8-C17: 111.5
C9-C8-C17: 108.8
C8-C9-C10: 110.4

COC(=O)[C@H](C)OO:

bond: length (Å)
C1-O2: 1.435
O2-C3: 1.335
C3=O4: 1.206
C3-C5: 1.520
C5-C6: 1.517
C5-O7: 1.407
O7-O8: 1.445

angle: value (degrees)
C1-O2-C3: 114.7
O2-C3-O4: 124.1
O2-C3-C5: 111.1
O4-C3-C5: 124.8
C3-C5-C6: 111.7
C3-C5-O7: 110.2
C6-C5-O7: 106.1
C5-O7-O8: 107.3